Computed geometry (isolated molecules, Å, at the energy minimum):

22
C8H9F3O2
C 0.105 1.294 -1.979
F -0.045 -2.356 3.400
H 0.236 0.904 -4.143
H -2.060 -1.476 0.478
C -0.300 -2.653 2.116
O -1.038 0.004 -0.402
C 0.218 0.635 -0.629
C -0.216 1.996 1.436
F 0.523 -3.666 1.797
O 1.350 1.717 -2.523
C 0.569 1.650 0.420
H -1.178 1.529 1.592
C 0.642 0.652 -3.173
H 0.890 -1.035 1.284
H 1.106 -0.322 -3.083
C -0.091 -1.480 1.234
H 1.003 -0.126 -0.691
C -1.080 -1.023 0.465
F -1.548 -3.132 2.064
H 0.094 2.755 2.139
H 1.530 2.127 0.273
H -0.707 2.006 -2.075
SMILES: C=C[C@@H](O/C=C/C(F)(F)F)[C@@H]1CO1